# Reaction energies (computed, gas phase, 298.15 K, from a machine-learned potential, ±0.8 kcal/mol)

| reaction | type | ΔH (kcal/mol) |
| --- | --- | --- |
| Sc1ccc2ccc(C3CC3)nc2c1 + hydrogen, [H][H] -> CC(C)c1ccc2ccc(S)cc2n1 | opening of the three-membered ring with hydrogen | -35.2 |
| Sc1ccc2ccc(C3CC3)nc2c1 + chlorine, ClCl -> Sc1ccc2ccc(C3(Cl)CC3)nc2c1 + hydrogen chloride, Cl | chlorination of a saturated carbon | -27.9 |
| Sc1ccc2ccc(C3CC3)nc2c1 + hydrogen, [H][H] -> CCCc1ccc2ccc(S)cc2n1 | opening of the three-membered ring with hydrogen | -34.0 |
| Sc1ccc2ccc(C3CC3)nc2c1 + nitric acid, O[N+](=O)[O-] -> O=[N+]([O-])c1cc(S)cc2nc(C3CC3)ccc12 + water, O | nitration of the aromatic ring with nitric acid | -25.0 |